# Bond lengths and angles, calculated (gas phase, atoms numbered as in the SMILES, hydrogens last)

## O=C[C@H](CS)C(F)F

{"bond": "O1=C2", "length_angstrom": 1.207}
{"bond": "C2-C3", "length_angstrom": 1.518}
{"bond": "C3-C4", "length_angstrom": 1.521}
{"bond": "C4-S5", "length_angstrom": 1.810}
{"bond": "C3-C6", "length_angstrom": 1.518}
{"bond": "C6-F7", "length_angstrom": 1.355}
{"bond": "C6-F8", "length_angstrom": 1.360}

{"angle": "O1-C2-C3", "value_degrees": 123.0}
{"angle": "C2-C3-C4", "value_degrees": 112.5}
{"angle": "C2-C3-C6", "value_degrees": 108.2}
{"angle": "C4-C3-C6", "value_degrees": 110.6}
{"angle": "C3-C4-S5", "value_degrees": 113.6}
{"angle": "C3-C6-F7", "value_degrees": 110.0}
{"angle": "C3-C6-F8", "value_degrees": 109.9}
{"angle": "F7-C6-F8", "value_degrees": 107.2}

## O=C[C@H](C[N+](=O)[O-])C(F)(F)F

{"bond": "O1=C2", "length_angstrom": 1.203}
{"bond": "C2-C3", "length_angstrom": 1.523}
{"bond": "C3-C4", "length_angstrom": 1.512}
{"bond": "C4-N5", "length_angstrom": 1.499}
{"bond": "N5=O6", "length_angstrom": 1.215}
{"bond": "N5-O7", "length_angstrom": 1.221}
{"bond": "C3-C8", "length_angstrom": 1.514}
{"bond": "C8-F9", "length_angstrom": 1.335}
{"bond": "C8-F10", "length_angstrom": 1.334}
{"bond": "C8-F11", "length_angstrom": 1.337}

{"angle": "O1-C2-C3", "value_degrees": 122.0}
{"angle": "C2-C3-C4", "value_degrees": 111.4}
{"angle": "C2-C3-C8", "value_degrees": 110.1}
{"angle": "C4-C3-C8", "value_degrees": 110.8}
{"angle": "C3-C4-N5", "value_degrees": 111.1}
{"angle": "C4-N5-O6", "value_degrees": 116.0}
{"angle": "C4-N5-O7", "value_degrees": 118.2}
{"angle": "O6-N5-O7", "value_degrees": 125.8}
{"angle": "C3-C8-F9", "value_degrees": 110.8}
{"angle": "C3-C8-F10", "value_degrees": 111.5}
{"angle": "C3-C8-F11", "value_degrees": 111.6}
{"angle": "F9-C8-F10", "value_degrees": 107.7}
{"angle": "F9-C8-F11", "value_degrees": 107.6}
{"angle": "F10-C8-F11", "value_degrees": 107.5}

## O=C[C@H](C[N+](=O)[O-])OC(F)(F)F

{"bond": "O1=C2", "length_angstrom": 1.202}
{"bond": "C2-C3", "length_angstrom": 1.527}
{"bond": "C3-C4", "length_angstrom": 1.506}
{"bond": "C4-N5", "length_angstrom": 1.498}
{"bond": "N5=O6", "length_angstrom": 1.216}
{"bond": "N5-O7", "length_angstrom": 1.221}
{"bond": "C3-O8", "length_angstrom": 1.429}
{"bond": "O8-C9", "length_angstrom": 1.345}
{"bond": "C9-F10", "length_angstrom": 1.338}
{"bond": "C9-F11", "length_angstrom": 1.336}
{"bond": "C9-F12", "length_angstrom": 1.313}

{"angle": "O1-C2-C3", "value_degrees": 120.2}
{"angle": "C2-C3-C4", "value_degrees": 112.0}
{"angle": "C2-C3-O8", "value_degrees": 111.3}
{"angle": "C4-C3-O8", "value_degrees": 108.2}
{"angle": "C3-C4-N5", "value_degrees": 111.2}
{"angle": "C4-N5-O6", "value_degrees": 116.6}
{"angle": "C4-N5-O7", "value_degrees": 117.5}
{"angle": "O6-N5-O7", "value_degrees": 126.0}
{"angle": "C3-O8-C9", "value_degrees": 115.0}
{"angle": "O8-C9-F10", "value_degrees": 111.9}
{"angle": "O8-C9-F11", "value_degrees": 112.1}
{"angle": "O8-C9-F12", "value_degrees": 108.4}
{"angle": "F10-C9-F11", "value_degrees": 106.6}
{"angle": "F10-C9-F12", "value_degrees": 109.0}

## O=C[C@H](C[SiH3])[C@H]1CO1

{"bond": "O1=C2", "length_angstrom": 1.206}
{"bond": "C2-C3", "length_angstrom": 1.517}
{"bond": "C3-C4", "length_angstrom": 1.525}
{"bond": "C4-Si5", "length_angstrom": 1.873}
{"bond": "C3-C6", "length_angstrom": 1.509}
{"bond": "C6-C7", "length_angstrom": 1.461}
{"bond": "C7-O8", "length_angstrom": 1.431}
{"bond": "O8-C6", "length_angstrom": 1.428}

{"angle": "O1-C2-C3", "value_degrees": 124.1}
{"angle": "C2-C3-C4", "value_degrees": 112.4}
{"angle": "C2-C3-C6", "value_degrees": 108.4}
{"angle": "C4-C3-C6", "value_degrees": 112.4}
{"angle": "C3-C4-Si5", "value_degrees": 114.5}
{"angle": "C3-C6-C7", "value_degrees": 121.7}
{"angle": "C3-C6-O8", "value_degrees": 115.9}
{"angle": "C7-C6-O8", "value_degrees": 59.4}
{"angle": "C6-C7-O8", "value_degrees": 59.2}
{"angle": "C7-O8-C6", "value_degrees": 61.4}

## O=C[C@H](C[SiH3])c1ccc(F)cc1

{"bond": "O1=C2", "length_angstrom": 1.206}
{"bond": "C2-C3", "length_angstrom": 1.516}
{"bond": "C3-C4", "length_angstrom": 1.529}
{"bond": "C4-Si5", "length_angstrom": 1.875}
{"bond": "C3-C6", "length_angstrom": 1.514}
{"bond": "C6:C7", "length_angstrom": 1.393}
{"bond": "C7:C8", "length_angstrom": 1.391}
{"bond": "C8:C9", "length_angstrom": 1.382}
{"bond": "C9-F10", "length_angstrom": 1.342}
{"bond": "C9:C11", "length_angstrom": 1.384}
{"bond": "C11:C12", "length_angstrom": 1.388}
{"bond": "C12:C6", "length_angstrom": 1.396}

{"angle": "O1-C2-C3", "value_degrees": 124.5}
{"angle": "C2-C3-C4", "value_degrees": 112.1}
{"angle": "C2-C3-C6", "value_degrees": 108.2}
{"angle": "C4-C3-C6", "value_degrees": 113.1}
{"angle": "C3-C4-Si5", "value_degrees": 113.7}
{"angle": "C3-C6-C7", "value_degrees": 121.3}
{"angle": "C3-C6-C12", "value_degrees": 119.9}
{"angle": "C7-C6-C12", "value_degrees": 118.8}
{"angle": "C6-C7-C8", "value_degrees": 121.0}
{"angle": "C7-C8-C9", "value_degrees": 118.4}
{"angle": "C8-C9-F10", "value_degrees": 118.9}
{"angle": "C8-C9-C11", "value_degrees": 122.3}
{"angle": "F10-C9-C11", "value_degrees": 118.8}
{"angle": "C9-C11-C12", "value_degrees": 118.5}

## O=C[C@H](Cc1ccc(F)cc1)c1ccco1

{"bond": "O1=C2", "length_angstrom": 1.204}
{"bond": "C2-C3", "length_angstrom": 1.519}
{"bond": "C3-C4", "length_angstrom": 1.534}
{"bond": "C4-C5", "length_angstrom": 1.503}
{"bond": "C5:C6", "length_angstrom": 1.394}
{"bond": "C6:C7", "length_angstrom": 1.391}
{"bond": "C7:C8", "length_angstrom": 1.382}
{"bond": "C8-F9", "length_angstrom": 1.344}
{"bond": "C8:C10", "length_angstrom": 1.383}
{"bond": "C10:C11", "length_angstrom": 1.390}
{"bond": "C3-C12", "length_angstrom": 1.487}
{"bond": "C12:C13", "length_angstrom": 1.356}
{"bond": "C13:C14", "length_angstrom": 1.433}
{"bond": "C14:C15", "length_angstrom": 1.354}
{"bond": "C15:O16", "length_angstrom": 1.361}
{"bond": "C11:C5", "length_angstrom": 1.395}
{"bond": "O16:C12", "length_angstrom": 1.366}

{"angle": "O1-C2-C3", "value_degrees": 124.1}
{"angle": "C2-C3-C4", "value_degrees": 111.7}
{"angle": "C2-C3-C12", "value_degrees": 109.6}
{"angle": "C4-C3-C12", "value_degrees": 113.1}
{"angle": "C3-C4-C5", "value_degrees": 111.8}
{"angle": "C4-C5-C6", "value_degrees": 120.5}
{"angle": "C4-C5-C11", "value_degrees": 121.0}
{"angle": "C6-C5-C11", "value_degrees": 118.5}
{"angle": "C5-C6-C7", "value_degrees": 121.3}
{"angle": "C6-C7-C8", "value_degrees": 118.3}
{"angle": "C7-C8-F9", "value_degrees": 118.9}
{"angle": "C7-C8-C10", "value_degrees": 122.2}
{"angle": "F9-C8-C10", "value_degrees": 118.9}
{"angle": "C8-C10-C11", "value_degrees": 118.5}